Enthalpies of isomers (calculated, isolated molecules, 298.15 K)

C9H16O2S (±0.2 kcal/mol):

| isomer | relative enthalpy (kcal/mol) |
| --- | --- |
| CC(C)(C)/C=C/C=C/S(C)(=O)=O | 0.0 |
| CC(C)(C)/C=C/C=C\S(C)(=O)=O | 2.1 |
| CC(C)(C)/C=C\C=C/S(C)(=O)=O | 7.5 |
| CC(C)(C)/C=C\C=C\S(C)(=O)=O | 4.2 |

C6H7ClO (±0.4 kcal/mol):

| isomer | relative enthalpy (kcal/mol) |
| --- | --- |
| CCc1ccc(Cl)o1 | 0.0 |
| C=C(/C=C/C=O)CCl | 12.9 |
| O=C[C@H]1C=C(CCl)C1 | 25.6 |

C15H19N (±0.7 kcal/mol):

| isomer | relative enthalpy (kcal/mol) |
| --- | --- |
| C(#CC1CCCCCCC1)c1cccnc1 | 57.5 |
| CC(C)(C)c1ccc2c(C3CC3)c[nH]c2c1 | 25.5 |
| CC(C)c1ccc2ccc(C(C)C)nc2c1 | 0.0 |

C5H11ClNOP (±0.19 kcal/mol):

| isomer | relative enthalpy (kcal/mol) |
| --- | --- |
| CP(C)/C(CCCl)=N/O | 0.0 |
| CP(C)/C(CCCl)=N\O | 1.3 |

C13H16O3 (±0.3 kcal/mol):

| isomer | relative enthalpy (kcal/mol) |
| --- | --- |
| O=C(O)[C@@H]1CC[C@H](Oc2ccccc2)CC1 | 0.5 |
| O=C(O)[C@@H]1CC[C@@H](Oc2ccccc2)CC1 | 0.0 |

C10H11FN2O2 (±0.7 kcal/mol):

| isomer | relative enthalpy (kcal/mol) |
| --- | --- |
| Nc1ccc(CC(=O)O/N=C\CF)cc1 | 62.5 |
| CC(=O)N[C@H](F)NC(=O)c1ccccc1 | 0.0 |
| N[C@H](C=O)C(=O)NCc1ccc(F)cc1 | 23.6 |
| N=C(CC(N)=O)OCc1ccc(F)cc1 | 20.6 |
| O=C(OC1CCCC1)c1cncnc1F | 23.2 |
| CC(=O)Nc1cccc(C(=O)NCF)c1 | 3.9 |
| C/N=C(/CF)Cc1ccc([N+](=O)[O-])cc1 | 103.5 |
| CN(/C=C/c1ccc(F)cc1)C[N+](=O)[O-] | 104.6 |

C14H14ClN3O4 (±0.3 kcal/mol):

| isomer | relative enthalpy (kcal/mol) |
| --- | --- |
| COC(=O)[C@H](C(=O)c1cccc([C@H](Cl)CO)c1)c1nc[nH]n1 | 0.6 |
| COC(=O)[C@H](C(=O)c1cccc([C@@H](Cl)CO)c1)c1nc[nH]n1 | 0.0 |

C9H10ClNO (±0.2 kcal/mol):

| isomer | relative enthalpy (kcal/mol) |
| --- | --- |
| Nc1ccc(CO/C=C/Cl)cc1 | 0.3 |
| Nc1ccc(CO/C=C\Cl)cc1 | 0.0 |